A distorted molecule, calculated positions (Å) and forces (eV/Å, ±0.009). Atoms in the order of the SMILES, hydrogens last

CN(C)/C=C/Cc1ccc(N)cc1

Energy above the relaxed shape: 0.625 eV

atom  x (Å)   y (Å)   z (Å)   Fx (eV/Å)  Fy (eV/Å)  Fz (eV/Å)
C1    -0.171  3.654   -1.482  1.125      0.409      0.904
N2    -0.458  2.737   -0.405  -0.104     -0.836     -0.172
C3    -0.035  3.204   0.882   -0.731     0.593      1.039
C4    -0.171  1.376   -0.615  -0.324     1.201      -0.691
C5    0.159   0.804   -1.775  0.110      2.209      -0.737
C6    0.324   -0.625  -1.957  -1.422     -2.363     -1.153
C7    0.108   -1.454  -0.701  4.494      1.194      -0.826
C8    1.279   -1.649  0.090   -2.396     -1.904     2.698
C9    1.184   -2.357  1.350   -3.072     0.716      -3.201
C10   -0.101  -2.889  1.717   1.421      1.282      -0.315
N11   -0.218  -3.524  2.965   -1.675     0.540      -0.935
C12   -1.206  -2.617  0.882   0.301      -1.587     1.659
C13   -1.065  -1.968  -0.320  -1.720     -0.150     0.516
H14   -0.443  4.673   -1.161  0.022      -0.434     -0.189
H15   0.925   3.653   -1.712  -0.569     0.068      -0.073
H16   -0.720  3.386   -2.354  -0.382     -0.154     -0.659
H17   1.043   3.347   0.963   0.267      -0.058     0.004
H18   -0.519  4.182   1.078   0.282      -0.464     -0.031
H19   -0.369  2.513   1.687   0.267      0.357      -0.625
H20   -0.334  0.774   0.236   -0.072     -0.487     0.913
H21   0.305   1.471   -2.656  -0.067     -0.735     0.658
H22   -0.443  -1.018  -2.699  0.697      0.571      0.521
H23   1.279   -0.847  -2.445  0.032      -0.081     0.318
H24   2.236   -1.323  -0.170  1.114      0.736      -0.728
H25   2.016   -2.515  1.943   1.526      -0.277     1.088
H26   0.608   -3.963  3.267   0.866      -0.623     0.332
H27   -1.026  -4.133  2.983   0.300      -0.048     0.288
H28   -2.154  -3.055  1.201   0.080      0.303      -0.257
H29   -1.938  -1.800  -0.914  -0.372     0.028      -0.347